Enthalpies of isomers of C10H9ClO, computed (isolated molecules, 298.15 K, ±0.01 eV)

| isomer | enthalpy above the lowest of these (eV) |
| --- | --- |
| O=C/C=C/c1cccc(CCl)c1 | 0.000 |
| O=C/C=C\c1cccc(CCl)c1 | 0.166 |